**Calculated vibrations (isolated molecules, harmonic)**

FC(F)CCCOC(F)(F)F, C5H7F5O:

Harmonic vibrations (cm^-1): 17, 38, 54, 117, 131, 173, 199, 252, 417, 431, 440, 449, 521, 578, 603, 626, 693, 770, 871, 929, 954, 1006, 1090, 1115, 1123, 1158, 1171, 1193, 1236, 1265, 1285, 1316, 1321, 1340, 1398, 1417, 1446, 1453, 1485, 1500, 1530, 3051, 3061, 3063, 3089, 3101, 3120, 3128
Zero-point energy: 3.516 eV
Entropy at 298.15 K (vibrations below 60 cm^-1 counted as 60): 440.7 J/(mol K)
Rotational constants (GHz): 2.663, 0.374, 0.353

NC(=O)[C@H]1COC(=O)[C@H]1[C@@H]1CO1, C7H9NO4:

Harmonic vibrations (cm^-1): 44, 55, 104, 153, 161, 164, 278, 304, 316, 405, 448, 480, 526, 559, 600, 612, 694, 750, 769, 828, 845, 873, 921, 961, 986, 1026, 1089, 1095, 1109, 1136, 1156, 1171, 1193, 1217, 1229, 1263, 1282, 1296, 1301, 1317, 1413, 1424, 1467, 1511, 1538, 1644, 1770, 1842, 3052, 3073, 3100, 3125, 3148, 3164, 3225, 3574, 3704
Zero-point energy: 4.494 eV
Entropy at 298.15 K (vibrations below 60 cm^-1 counted as 60): 430.7 J/(mol K)
Rotational constants (GHz): 1.136, 1.023, 0.631